Calculated positions (Å), relaxed molecules. Atoms in the order of the SMILES, hydrogens last

atom	x (Å)	y (Å)	z (Å)
C1	3.654	-0.711	0.077
C2	2.705	-1.362	0.444
C3	1.597	-2.145	0.866
C4	0.358	-1.654	0.989
O5	0.096	-0.340	0.770
C6	-1.245	-0.025	0.504
C7	-1.503	1.428	0.661
C8	-0.586	2.305	1.064
S9	-1.671	-0.598	-1.214
C10	-0.489	0.434	-2.076
O11	-3.029	-0.071	-1.489
H12	4.489	-0.138	-0.240
H13	1.754	-3.186	1.102
H14	-0.481	-2.269	1.292
H15	-1.925	-0.612	1.131
H16	-2.507	1.735	0.399
H17	-0.834	3.352	1.157
H18	0.417	1.994	1.318
H19	-0.732	1.479	-1.903
H20	-0.584	0.187	-3.131
H21	0.512	0.196	-1.718

Bonds of each atom but hydrogen, with their lengths:
C1: C2 1.208, H12 1.061
C2: C1 1.208, C3 1.421
C3: C2 1.421, C4 1.338, H13 1.079
C4: C3 1.338, O5 1.358, H14 1.083
O5: C4 1.358, C6 1.403
C6: O5 1.403, C7 1.484, S9 1.860, H15 1.095
C7: C6 1.484, C8 1.331, H16 1.082
C8: C7 1.331, H17 1.080, H18 1.080
S9: C6 1.860, C10 1.790, O11 1.482
C10: S9 1.790, H19 1.087, H20 1.088, H21 1.089
O11: S9 1.482

Double bonds: C3=C4, C7=C8, S9=O11
Triple bond: C1#C2

C6 [C@@H]: H15, C7, S9 clockwise seen from O5
C3=C4 Z: C2 and O5 on the same side

SMILES: C#C/C=C\O[C@@H](C=C)[S@](C)=O

---

atom	x (Å)	y (Å)	z (Å)
C1	0.321	-2.098	1.966
S2	0.454	-2.154	0.168
C3	-0.861	-0.978	-0.275
O4	-2.143	-1.448	0.084
C5	-0.697	0.352	0.382
C6	-0.023	1.368	-0.137
O7	0.592	1.228	-1.371
C8	1.209	2.329	-1.842
F9	2.186	2.742	-1.034
F10	0.368	3.355	-1.987
F11	1.725	2.035	-3.016
H12	-0.711	-2.255	2.271
H13	0.935	-2.908	2.350
H14	0.691	-1.153	2.354
H15	-0.757	-0.880	-1.358
H16	-2.220	-2.348	-0.244
H17	-1.164	0.490	1.345
H18	0.097	2.324	0.347

Bonds of each atom but hydrogen, with their lengths:
C1: S2 1.804, H12 1.088, H13 1.087, H14 1.086
S2: C1 1.804, C3 1.819
C3: S2 1.819, O4 1.412, C5 1.492, H15 1.092
O4: C3 1.412, H16 0.961
C5: C3 1.492, C6 1.325, H17 1.079
C6: C5 1.325, O7 1.386, H18 1.078
O7: C6 1.386, C8 1.347
C8: O7 1.347, F9 1.333, F10 1.335, F11 1.316
F9: C8 1.333
F10: C8 1.335
F11: C8 1.316

Double bond: C5=C6

C3 [C@@H]: H15, O4, C5 clockwise seen from S2
C5=C6 Z: C3 and O7 on the same side

SMILES: CS[C@@H](O)/C=C\OC(F)(F)F

---

atom	x (Å)	y (Å)	z (Å)
C1	-1.395	1.651	-3.569
C2	-1.687	0.828	-2.565
C3	-2.892	-0.080	-2.539
C4	-3.737	0.045	-3.722
N5	-4.394	0.161	-4.665
C6	-0.837	0.761	-1.337
O7	-0.466	-0.597	-1.129
C8	0.273	-0.854	-0.029
C9	0.722	0.030	0.872
C10	1.526	-0.347	2.037
C11	2.246	0.633	2.721
C12	3.019	0.279	3.820
N13	3.125	-0.967	4.285
C14	2.426	-1.902	3.633
C15	1.624	-1.650	2.531
H16	-2.029	1.733	-4.440
H17	-0.507	2.267	-3.532
H18	-3.498	0.134	-1.656
H19	-2.564	-1.116	-2.447
H20	0.055	1.380	-1.456
H21	-1.392	1.112	-0.460
H22	0.489	-1.911	0.040
H23	0.529	1.086	0.749
H24	2.211	1.664	2.397
H25	3.580	1.036	4.353
H26	2.507	-2.909	4.021
H27	1.070	-2.465	2.085

Bonds of each atom but hydrogen, with their lengths:
C1: C2 1.331, H16 1.080, H17 1.081
C2: C1 1.331, C3 1.509, C6 1.495
C3: C2 1.509, C4 1.459, H18 1.092, H19 1.091
C4: C3 1.459, N5 1.155
N5: C4 1.155
C6: C2 1.495, O7 1.423, H20 1.092, H21 1.096
O7: C6 1.423, C8 1.350
C8: O7 1.350, C9 1.340, H22 1.081
C9: C8 1.340, C10 1.465, H23 1.081
C10: C9 1.465, C11 1.395, C15 1.397
C11: C10 1.395, C12 1.389, H24 1.081
C12: C11 1.389, N13 1.334, H25 1.083
N13: C12 1.334, C14 1.337
C14: N13 1.337, C15 1.386, H26 1.082
C15: C10 1.397, C14 1.386, H27 1.082

Double bonds: C1=C2, C8=C9
Triple bond: C4#N5
Aromatic bonds: C10:C11, C10:C15, C11:C12, C12:N13, N13:C14, C14:C15

C8=C9 E: O7 and C10 on opposite sides

SMILES: C=C(CC#N)CO/C=C/c1ccncc1

---

atom	x (Å)	y (Å)	z (Å)
C1	-3.032	1.658	-2.808
C2	-1.971	0.718	-2.295
O3	-1.943	-0.449	-2.619
C4	-0.937	1.325	-1.369
C5	-0.058	0.317	-0.648
C6	1.122	1.014	0.025
C7	2.018	0.022	0.761
C8	1.230	-0.799	1.789
Si9	2.329	-2.036	2.665
C10	0.035	-1.484	1.117
C11	-0.852	-0.482	0.383
H12	-3.645	1.158	-3.551
H13	-3.657	1.986	-1.976
H14	-2.575	2.550	-3.236
H15	-0.326	1.993	-1.987
H16	-1.449	1.976	-0.652
H17	0.330	-0.386	-1.392
H18	0.740	1.753	0.738
H19	1.703	1.562	-0.720
H20	2.469	-0.657	0.029
H21	2.841	0.551	1.246
H22	0.843	-0.109	2.551
H23	2.879	-2.994	1.679
H24	1.561	-2.792	3.678
H25	3.457	-1.354	3.334
H26	0.401	-2.224	0.398
H27	-0.554	-2.031	1.856
H28	-1.283	0.215	1.112
H29	-1.677	-1.000	-0.105

Bonds of each atom but hydrogen, with their lengths:
C1: C2 1.507, H12 1.085, H13 1.091, H14 1.090
C2: C1 1.507, O3 1.211, C4 1.515
O3: C2 1.211
C4: C2 1.515, C5 1.519, H15 1.096, H16 1.095
C5: C4 1.519, C6 1.527, C11 1.527, H17 1.095
C6: C5 1.527, C7 1.526, H18 1.096, H19 1.092
C7: C6 1.526, C8 1.534, H20 1.096, H21 1.092
C8: C7 1.534, Si9 1.872, C10 1.533, H22 1.098
Si9: C8 1.872, H23 1.481, H24 1.479, H25 1.478
C10: C8 1.533, C11 1.526, H26 1.095, H27 1.092
C11: C5 1.527, C10 1.526, H28 1.097, H29 1.090

Double bond: C2=O3

C8 [C@H]: H22, Si9, C10 anticlockwise seen from C7

SMILES: CC(=O)C[C@H]1CC[C@H]([SiH3])CC1

---

atom	x (Å)	y (Å)	z (Å)
F1	0.018	2.149	-1.911
C2	0.902	1.357	-1.251
F3	1.685	2.165	-0.490
C4	0.178	0.369	-0.387
C5	0.731	-0.074	0.807
C6	0.036	-1.021	1.543
C7	-1.176	-1.490	1.051
N8	-1.721	-1.071	-0.094
C9	-1.047	-0.157	-0.792
H10	1.543	0.891	-1.999
H11	1.673	0.325	1.154
H12	0.422	-1.391	2.481
H13	-1.740	-2.232	1.600
H14	-1.505	0.180	-1.711

Bonds of each atom but hydrogen, with their lengths:
F1: C2 1.358
C2: F1 1.358, F3 1.358, C4 1.499, H10 1.090
F3: C2 1.358
C4: C2 1.499, C5 1.388, C9 1.393
C5: C4 1.388, C6 1.386, H11 1.080
C6: C5 1.386, C7 1.390, H12 1.080
C7: C6 1.390, N8 1.336, H13 1.082
N8: C7 1.336, C9 1.333
C9: C4 1.393, N8 1.333, H14 1.081

Aromatic bonds: C4:C5, C4:C9, C5:C6, C6:C7, C7:N8, N8:C9

SMILES: FC(F)c1cccnc1

---

atom	x (Å)	y (Å)	z (Å)
N1	-0.166	-1.767	-1.265
C2	0.291	-0.432	-1.479
S3	1.544	0.230	-0.277
S4	0.665	-0.122	1.515
C5	-0.287	1.362	1.810
Br6	-1.968	1.471	0.822
H7	-0.672	-1.834	-0.391
H8	0.604	-2.420	-1.228
H9	-0.552	0.251	-1.478
H10	0.816	-0.354	-2.430
H11	-0.554	1.376	2.863
H12	0.282	2.243	1.536

Bonds of each atom but hydrogen, with their lengths:
N1: C2 1.427, H7 1.012, H8 1.010
C2: N1 1.427, S3 1.858, H9 1.085, H10 1.089
S3: C2 1.858, S4 2.027
S4: S3 2.027, C5 1.788
C5: S4 1.788, Br6 1.953, H11 1.086, H12 1.084
Br6: C5 1.953

SMILES: NCSSCBr

---

atom	x (Å)	y (Å)	z (Å)
C1	0.383	0.844	1.947
C2	0.523	0.158	0.630
N3	1.182	-0.870	0.312
O4	-0.215	0.816	-0.319
C5	-0.257	0.215	-1.561
N6	-1.216	-0.957	-1.574
O7	-1.846	-1.214	-0.570
O8	-1.278	-1.543	-2.641
H9	0.686	1.885	1.856
H10	-0.662	0.826	2.250
H11	0.988	0.351	2.701
H12	1.679	-1.240	1.112
H13	-0.660	0.926	-2.272
H14	0.696	-0.198	-1.875

Bonds of each atom but hydrogen, with their lengths:
C1: C2 1.492, H9 1.088, H10 1.088, H11 1.085
C2: C1 1.492, N3 1.262, O4 1.370
N3: C2 1.262, H12 1.012
O4: C2 1.370, C5 1.380
C5: O4 1.380, N6 1.514, H13 1.083, H14 1.085
N6: C5 1.514, O7 1.213, O8 1.219
O7: N6 1.213
O8: N6 1.219

Double bonds: C2=N3, N6=O7

SMILES: CC(=N)OC[N+](=O)[O-]

---

atom	x (Å)	y (Å)	z (Å)
O1	-1.874	-0.452	-1.884
C2	-1.128	-1.170	-1.194
C3	-0.218	-0.615	-0.227
C4	-0.136	0.735	-0.035
O5	-0.899	1.583	-0.711
C6	0.769	1.380	0.931
C7	1.856	0.696	1.482
C8	2.690	1.313	2.400
C9	2.436	2.628	2.770
Cl10	3.467	3.399	3.922
C11	1.369	3.332	2.228
C12	0.542	2.705	1.306
C13	-1.157	-2.669	-1.361
C14	-2.219	-3.134	-2.341
O15	-1.965	-2.679	-3.654
H16	0.384	-1.285	0.363
H17	-1.460	1.025	-1.312
H18	2.069	-0.320	1.182
H19	3.535	0.789	2.822
H20	1.192	4.354	2.526
H21	-0.289	3.241	0.874
H22	-1.312	-3.122	-0.378
H23	-0.169	-2.988	-1.703
H24	-2.222	-4.221	-2.384
H25	-3.204	-2.807	-1.999
H26	-2.062	-1.723	-3.623

Bonds of each atom but hydrogen, with their lengths:
O1: C2 1.244
C2: O1 1.244, C3 1.439, C13 1.509
C3: C2 1.439, C4 1.366, H16 1.077
C4: C3 1.366, O5 1.326, C6 1.472
O5: C4 1.326, H17 0.994
C6: C4 1.472, C7 1.398, C12 1.396
C7: C6 1.398, C8 1.385, H18 1.081
C8: C7 1.385, C9 1.389, H19 1.080
C9: C8 1.389, Cl10 1.728, C11 1.388
Cl10: C9 1.728
C11: C9 1.388, C12 1.388, H20 1.079
C12: C6 1.396, C11 1.388, H21 1.079
C13: C2 1.509, C14 1.518, H22 1.093, H23 1.093
C14: C13 1.518, O15 1.413, H24 1.088, H25 1.093
O15: C14 1.413, H26 0.961

Double bonds: O1=C2, C3=C4
Aromatic bonds: C6:C7, C6:C12, C7:C8, C8:C9, C9:C11, C11:C12

C3=C4 Z: C2 and O5 on the same side

SMILES: O=C(/C=C(\O)c1ccc(Cl)cc1)CCO